Bonds broken and formed (calculated, isolated molecules, 298.15 K, bond dissociation enthalpies in kJ/mol, from a machine-learned potential, ±2 kJ/mol):

CC(=O)Oc1ccc2ccc(F)cc2n1 + ClCl → CC(=O)OCl + Fc1ccc2ccc(Cl)nc2c1
Broken: O-C in CC(=O)Oc1ccc2ccc(F)cc2n1 409.7, Cl-Cl in ClCl 242.0
Formed: O-Cl in CC(=O)OCl 196.7, C-Cl in Fc1ccc2ccc(Cl)nc2c1 386.3
ΔH = 651.7 - 583.0 = 68.7 kJ/mol

CC#CCC=CC(N)=O + OO → NC(=O)C=CO + CC#CCO
Broken: C-C in CC#CCC=CC(N)=O 377.6, O-O in OO 209.5
Formed: C-O in NC(=O)C=CO 500.3, C-O in CC#CCO 337.3
ΔH = 587.1 - 837.6 = -250.5 kJ/mol

Fc1nnn[nH]1 + C → Cc1nnn[nH]1 + F
Broken: C-F in Fc1nnn[nH]1 538.8, C-H in C 438.0
Formed: C-C in Cc1nnn[nH]1 482.1, F-H in F 570.3
ΔH = 976.8 - 1052.4 = -75.6 kJ/mol

CCC(N)CN + [H][H] → NCCN + CC
Broken: C-C in CCC(N)CN 337.7, H-H in [H][H] 435.4
Formed: C-H in NCCN 380.1, C-H in CC 422.8
ΔH = 773.1 - 802.9 = -29.8 kJ/mol

N#Cc1ccc(CF)cc1 + CCl → CCF + N#Cc1ccc(Cl)cc1
Broken: C-C in N#Cc1ccc(CF)cc1 433.4, C-Cl in CCl 349.7
Formed: C-C in CCF 388.2, C-Cl in N#Cc1ccc(Cl)cc1 404.0
ΔH = 783.1 - 792.2 = -9.1 kJ/mol